Calculated conformers (isolated molecules, atoms numbered as in the SMILES, hydrogens last, from a machine-learned potential, ±0.1 kcal/mol)

**COC(CC#N)(OC)C(C)C**

conformer: shape | energy above the lowest (kcal/mol)
1: C1-O2-C3-C4 180°; O2-C3-C4-C5 -162°; O2-C3-O7-C8 58°; O2-C3-C9-C10 -178° | 0.00
2: C1-O2-C3-C4 -177°; O2-C3-C4-C5 -63°; O2-C3-O7-C8 -55°; O2-C3-C9-C10 173° | 1.20
3: C1-O2-C3-C4 -53°; O2-C3-C4-C5 -55°; O2-C3-O7-C8 56°; O2-C3-C9-C10 -43° | 1.68
4: C1-O2-C3-C4 63°; O2-C3-C4-C5 159°; O2-C3-O7-C8 180°; O2-C3-C9-C10 -62° | 2.99
5: C1-O2-C3-C4 56°; O2-C3-C4-C5 -78°; O2-C3-O7-C8 -55°; O2-C3-C9-C10 -82° | 4.48

**Cc1nc(/N=C/c2nc3nnccc3o2)nc2scnc12**

1: N3-C4-N5-C6 -28°; N5-C6-C7-N8 178° | 0.00
2: N3-C4-N5-C6 -144°; N5-C6-C7-N8 -176° | 0.31
3: N3-C4-N5-C6 -30°; N5-C6-C7-N8 -5° | 3.05
4: N3-C4-N5-C6 144°; N5-C6-C7-N8 -3° | 3.30

**Cc1nc(/N=C\c2nc3nnccc3o2)nc2scnc12**

1: N3-C4-N5-C6 -94°; N5-C6-C7-N8 -179° | 0.00
2: N3-C4-N5-C6 -90°; N5-C6-C7-N8 179° | 0.02
3: N3-C4-N5-C6 -89°; N5-C6-C7-N8 178° | 0.05
4: N3-C4-N5-C6 -109°; N5-C6-C7-N8 -169° | 0.11
5: N3-C4-N5-C6 -91°; N5-C6-C7-N8 0° | 0.13

**NC(=O)c1nc(C(=O)O[C@H]2C[C@H](C(F)F)[C@H](C(F)(F)F)S2)ns1**

1: H24-N1-C2-O3 0°; N1-C2-C4-N5 0°; N5-C6-C7-O8 -180°; C6-C7-O9-C10 179°; C7-O9-C10-C11 173° | 0.00
2: H24-N1-C2-O3 0°; N1-C2-C4-N5 0°; N5-C6-C7-O8 1°; C6-C7-O9-C10 179°; C7-O9-C10-C11 85° | 0.96
3: H24-N1-C2-O3 -179°; N1-C2-C4-N5 0°; N5-C6-C7-O8 177°; C6-C7-O9-C10 179°; C7-O9-C10-C11 173° | 1.07
4: H24-N1-C2-O3 180°; N1-C2-C4-N5 0°; N5-C6-C7-O8 178°; C6-C7-O9-C10 179°; C7-O9-C10-C11 85° | 1.59
5: H24-N1-C2-O3 180°; N1-C2-C4-N5 0°; N5-C6-C7-O8 4°; C6-C7-O9-C10 179°; C7-O9-C10-C11 85° | 3.27

**NC(=O)c1nc(C(=O)O[C@H]2C[C@@H](C(F)F)[C@H](C(F)(F)F)S2)ns1**

1: H24-N1-C2-O3 0°; N1-C2-C4-N5 -1°; N5-C6-C7-O8 -173°; C6-C7-O9-C10 -176°; C7-O9-C10-C11 82° | 0.00
2: H24-N1-C2-O3 0°; N1-C2-C4-N5 0°; N5-C6-C7-O8 -2°; C6-C7-O9-C10 -180°; C7-O9-C10-C11 175° | 1.49
3: H24-N1-C2-O3 -1°; N1-C2-C4-N5 0°; N5-C6-C7-O8 5°; C6-C7-O9-C10 180°; C7-O9-C10-C11 173° | 1.70
4: H24-N1-C2-O3 180°; N1-C2-C4-N5 -1°; N5-C6-C7-O8 -2°; C6-C7-O9-C10 -177°; C7-O9-C10-C11 77° | 2.42
5: H24-N1-C2-O3 -179°; N1-C2-C4-N5 1°; N5-C6-C7-O8 -180°; C6-C7-O9-C10 180°; C7-O9-C10-C11 80° | 3.39

**NC(=O)c1nc(C(=O)O[C@H]2C[C@@H](C(F)F)[C@@H](C(F)(F)F)S2)ns1**

1: H24-N1-C2-O3 1°; N1-C2-C4-N5 0°; N5-C6-C7-O8 11°; C6-C7-O9-C10 -175°; C7-O9-C10-C11 80° | 0.00
2: H24-N1-C2-O3 -180°; N1-C2-C4-N5 0°; N5-C6-C7-O8 -167°; C6-C7-O9-C10 -174°; C7-O9-C10-C11 80° | 0.40
3: H24-N1-C2-O3 -180°; N1-C2-C4-N5 0°; N5-C6-C7-O8 1°; C6-C7-O9-C10 178°; C7-O9-C10-C11 77° | 0.71
4: H24-N1-C2-O3 -179°; N1-C2-C4-N5 -1°; N5-C6-C7-O8 1°; C6-C7-O9-C10 179°; C7-O9-C10-C11 78° | 2.18
5: H24-N1-C2-O3 -180°; N1-C2-C4-N5 1°; N5-C6-C7-O8 -176°; C6-C7-O9-C10 179°; C7-O9-C10-C11 77° | 2.33